Binding of pairs of molecules, calculated (gas phase, best geometry found, against the relaxed molecules far apart, machine-learned potential, ±0.4 kJ/mol):

{"pair": "C=C(C)C(C)=N with pyrrole, c1cc[nH]c1", "energy_gained_on_contact_kj_per_mol": 33.2, "closest_contact": "N···H 2.01 Å"}
{"pair": "OCCCBr with ammonia, N", "energy_gained_on_contact_kj_per_mol": 37.2, "closest_contact": "H···N 1.90 Å"}
{"pair": "C/N=C/CO with benzene, c1ccccc1", "energy_gained_on_contact_kj_per_mol": 16.0, "closest_contact": "H···C 2.81 Å"}
{"pair": "furan, c1ccoc1 with fluoroform, FC(F)F", "energy_gained_on_contact_kj_per_mol": 13.6, "closest_contact": "O···H 2.59 Å"}
{"pair": "O=C=CB(O)O with hydrogen cyanide, C#N", "energy_gained_on_contact_kj_per_mol": 25.1, "closest_contact": "H···N 2.02 Å"}
{"pair": "formate, O=C[O-] with fluoromethane, CF", "energy_gained_on_contact_kj_per_mol": 46.1, "closest_contact": "O···H 2.40 Å"}
{"pair": "fluoroform, FC(F)F with bromine, BrBr", "energy_gained_on_contact_kj_per_mol": 6.8, "closest_contact": "H···Br 3.01 Å"}
{"pair": "O=[N+]([O-])CCF with hydrogen fluoride, F", "energy_gained_on_contact_kj_per_mol": 29.8, "closest_contact": "O···H 1.76 Å"}